Bond strengths of CS(=O)(=O)C(N)C(=O)NCF, calculated (isolated molecules, 298.15 K, machine-learned potential, ±0.02 eV)

bond	radicals formed	bond dissociation enthalpy (eV)
N-H	CS(=O)(=O)C(N)C(=O)[N]CF + hydrogen atom, [H]	4.867
C-F	[CH2]NC(=O)C(N)S(C)(=O)=O + fluorine atom, [F]	4.694
C-H	[CH2]S(=O)(=O)C(N)C(=O)NCF + hydrogen atom, [H]	4.517
C-N	CS(=O)(=O)C(N)C([NH])=O + [CH2]F	4.486
N-H	CS(=O)(=O)C([NH])C(=O)NCF + hydrogen atom, [H]	4.445
C-N	CS(=O)(=O)C(N)[C]=O + [NH]CF	4.373
C-H	CS(=O)(=O)C(N)C(=O)N[CH]F + hydrogen atom, [H]	4.290
C-N	CS(=O)(=O)[CH]C(=O)NCF + amino radical, [NH2]	3.812
C-H	CS(=O)(=O)[C](N)C(=O)NCF + hydrogen atom, [H]	3.811
C-C	CS(=O)(=O)[CH]N + O=[C]NCF	3.441
C-S	methyl radical, [CH3] + NC(C(=O)NCF)[S](=O)=O	3.109
C-S	C[S](=O)=O + N[CH]C(=O)NCF	2.359